Acidities (computed, gas phase, 298.15 K, from a machine-learned potential, ±2 kJ/mol)

C#CCC(=O)c1cccc(S(C)(=O)=O)c1

| ion formed | atom | deprotonation enthalpy (kJ/mol) |
| --- | --- | --- |
| C#C[CH-]C(=O)c1cccc(S(C)(=O)=O)c1 | C | 1413 |
| C#CCC(=O)c1cccc(S([CH2-])(=O)=O)c1 | C | 1498 |
| [C-]#CCC(=O)c1cccc(S(C)(=O)=O)c1 | C | 1505 |

C#CCC(=O)c1cccc([N+](=O)[O-])c1

| ion formed | atom | deprotonation enthalpy (kJ/mol) |
| --- | --- | --- |
| C#C[CH-]C(=O)c1cccc([N+](=O)[O-])c1 | C | 1408 |
| [C-]#CCC(=O)c1cccc([N+](=O)[O-])c1 | C | 1524 |

C#CCC(=O)c1ccccc1

| ion formed | atom | deprotonation enthalpy (kJ/mol) |
| --- | --- | --- |
| C#C[CH-]C(=O)c1ccccc1 | C | 1447 |
| [C-]#CCC(=O)c1ccccc1 | C | 1553 |